# Geometry, calculated (gas phase, Å, at the energy minimum)

## C=CCC[C@@H](C)OC(=O)CCCl, C9H15ClO2

Rotational constants (GHz): 1.010, 0.536, 0.399

27
C=CCC[C@@H](C)OC(=O)CCCl
C 0.249 -2.286 -1.757
C -1.003 -1.832 -1.810
C -1.803 -1.417 -0.616
C -2.113 0.082 -0.612
C -0.875 0.950 -0.529
C -1.184 2.431 -0.544
O -0.232 0.606 0.726
C 1.087 0.813 0.792
O 1.758 1.269 -0.099
C 1.633 0.434 2.148
C 3.034 -0.121 2.041
Cl 3.013 -1.729 1.259
H 0.789 -2.556 -2.653
H 0.767 -2.394 -0.812
H -1.484 -1.723 -2.778
H -2.749 -1.963 -0.600
H -1.264 -1.678 0.295
H -2.648 0.354 -1.525
H -2.768 0.322 0.228
H -0.178 0.700 -1.327
H -1.849 2.686 0.282
H -1.677 2.696 -1.479
H -0.270 3.014 -0.461
H 0.964 -0.267 2.641
H 1.662 1.349 2.747
H 3.484 -0.256 3.019
H 3.658 0.517 1.423

## CS(=O)(=O)C/C=C/C1CC1, C7H12O2S

Rotational constants (GHz): 2.885, 0.506, 0.494

22
CS(=O)(=O)C/C=C/C1CC1
C -2.570 -0.869 1.482
S -2.299 0.822 1.050
O -3.148 1.637 1.871
O -2.369 0.929 -0.379
C -0.610 1.132 1.551
C 0.375 0.187 0.944
C 0.865 0.344 -0.288
C 1.794 -0.581 -0.946
C 1.630 -0.823 -2.430
C 2.795 -0.028 -1.932
H -3.599 -1.082 1.204
H -1.886 -1.495 0.917
H -2.437 -0.989 2.554
H -0.606 1.116 2.639
H -0.457 2.161 1.220
H 0.664 -0.677 1.532
H 0.548 1.205 -0.871
H 2.115 -1.426 -0.353
H 0.828 -0.295 -2.923
H 1.811 -1.823 -2.791
H 2.784 1.040 -2.094
H 3.772 -0.484 -1.957

## CS(=O)(=O)C/C=C\C1CC1, C7H12O2S

Rotational constants (GHz): 2.562, 0.582, 0.550

22
CS(=O)(=O)C/C=C\C1CC1
C -0.426 2.274 -0.237
S -1.385 1.939 1.209
O -0.939 2.815 2.252
O -2.769 1.917 0.832
C -0.906 0.278 1.657
C -1.296 -0.723 0.620
C -0.455 -1.300 -0.246
C 0.995 -1.084 -0.358
C 1.854 -2.217 -0.864
C 1.601 -1.035 -1.744
H 0.629 2.253 0.023
H -0.718 3.273 -0.553
H -0.663 1.544 -1.005
H -1.435 0.121 2.598
H 0.161 0.307 1.864
H -2.349 -0.957 0.563
H -0.873 -2.000 -0.963
H 1.455 -0.437 0.375
H 2.836 -2.329 -0.433
H 1.350 -3.141 -1.103
H 0.926 -1.160 -2.578
H 2.409 -0.339 -1.910

## CC(=O)c1ccc2ccc([N+](=O)[O-])nc2c1, C11H8N2O3

Rotational constants (GHz): 1.306, 0.280, 0.231

24
CC(=O)c1ccc2ccc([N+](=O)[O-])nc2c1
C -0.012 -3.861 -0.676
C -0.862 -3.135 0.333
O -1.650 -3.728 1.041
C -0.722 -1.649 0.455
C -1.531 -0.980 1.410
C -1.449 0.375 1.568
C -0.551 1.134 0.777
C -0.418 2.537 0.889
C 0.470 3.200 0.086
C 1.209 2.416 -0.821
N 2.182 3.115 -1.711
O 2.825 2.447 -2.493
O 2.256 4.331 -1.578
N 1.138 1.133 -0.974
C 0.256 0.469 -0.177
C 0.156 -0.934 -0.324
H -0.245 -4.920 -0.628
H 1.046 -3.707 -0.466
H -0.207 -3.487 -1.680
H -2.209 -1.577 2.003
H -2.066 0.884 2.296
H -1.019 3.075 1.609
H 0.616 4.266 0.125
H 0.789 -1.403 -1.062

## O/N=C/[C@@H]1CCC[C@@H]2CSCN[C@@H]2C1, C10H18N2OS

Rotational constants (GHz): 1.363, 0.294, 0.263

32
O/N=C/[C@@H]1CCC[C@@H]2CSCN[C@@H]2C1
O -2.838 4.235 0.928
N -2.622 2.897 0.549
C -1.478 2.502 0.940
C -1.025 1.106 0.648
C -0.780 0.390 1.986
C -0.572 -1.120 1.921
C 0.498 -1.598 0.943
C 0.082 -1.378 -0.513
C 0.472 -2.531 -1.437
S 2.256 -2.697 -1.656
C 2.482 -1.011 -2.252
N 2.021 -0.057 -1.266
C 0.569 -0.043 -1.084
C 0.248 1.173 -0.209
H -3.720 4.404 0.592
H -0.822 3.176 1.490
H -1.834 0.620 0.099
H -1.627 0.591 2.647
H 0.095 0.853 2.453
H -1.521 -1.599 1.659
H -0.323 -1.465 2.927
H 1.453 -1.105 1.135
H 0.670 -2.664 1.108
H -1.013 -1.343 -0.548
H 0.016 -2.396 -2.421
H 0.118 -3.479 -1.031
H 1.959 -0.922 -3.214
H 3.549 -0.875 -2.419
H 2.334 0.872 -1.520
H 0.060 0.082 -2.055
H 0.196 2.047 -0.863
H 1.099 1.334 0.460